## Conformers, calculated (gas phase, atoms numbered as in the SMILES, hydrogens last, machine-learned potential, ±0.4 kJ/mol)

### CN(C)C[C@@H](N)CF

conformer: shape | relative energy (kJ/mol)
- 1: C1-N2-C4-C5 73°; N2-C4-C5-N6 60°; C4-C5-N6-H18 -43°; C4-C5-C7-F8 68° | 0.00
- 2: C1-N2-C4-C5 161°; N2-C4-C5-N6 176°; C4-C5-N6-H18 -54°; C4-C5-C7-F8 -63° | 3.49
- 3: C1-N2-C4-C5 163°; N2-C4-C5-N6 177°; C4-C5-N6-H18 -172°; C4-C5-C7-F8 -64° | 4.41
- 4: C1-N2-C4-C5 -108°; N2-C4-C5-N6 -60°; C4-C5-N6-H18 178°; C4-C5-C7-F8 59° | 5.99
- 5: C1-N2-C4-C5 130°; N2-C4-C5-N6 55°; C4-C5-N6-H18 178°; C4-C5-C7-F8 177° | 8.48

### CN(C)C[C@@H](N)OC(F)(F)F

- 1: C1-N2-C4-C5 -86°; N2-C4-C5-N6 -49°; C4-C5-N6-H21 174°; C4-C5-O7-C8 113°; C5-O7-C8-F9 61° | 0.00
- 2: C1-N2-C4-C5 162°; N2-C4-C5-N6 173°; C4-C5-N6-H21 59°; C4-C5-O7-C8 141°; C5-O7-C8-F9 176° | 4.82
- 3: C1-N2-C4-C5 -85°; N2-C4-C5-N6 73°; C4-C5-N6-H21 -178°; C4-C5-O7-C8 141°; C5-O7-C8-F9 55° | 6.06
- 4: C1-N2-C4-C5 -58°; N2-C4-C5-N6 172°; C4-C5-N6-H21 58°; C4-C5-O7-C8 147°; C5-O7-C8-F9 175° | 7.19
- 5: C1-N2-C4-C5 156°; N2-C4-C5-N6 168°; C4-C5-N6-H21 57°; C4-C5-O7-C8 83°; C5-O7-C8-F9 145° | 14.73

### CN(C)C[C@@H](N)P(C)C

- 1: C1-N2-C4-C5 -166°; N2-C4-C5-N6 57°; C4-C5-N6-H19 -43°; C4-C5-P7-C8 -171° | 0.00
- 2: C1-N2-C4-C5 -165°; N2-C4-C5-N6 55°; C4-C5-N6-H19 70°; C4-C5-P7-C8 64° | 2.06
- 3: C1-N2-C4-C5 -72°; N2-C4-C5-N6 178°; C4-C5-N6-H19 60°; C4-C5-P7-C8 81° | 9.00
- 4: C1-N2-C4-C5 -69°; N2-C4-C5-N6 180°; C4-C5-N6-H19 -64°; C4-C5-P7-C8 -28° | 10.80
- 5: C1-N2-C4-C5 -64°; N2-C4-C5-N6 -169°; C4-C5-N6-H19 55°; C4-C5-P7-C8 -165° | 12.23

### CN(C)C[C@@H](N)S(C)(=O)=O

- 1: C1-N2-C4-C5 158°; N2-C4-C5-N6 172°; C4-C5-N6-H20 174°; C4-C5-S7-C8 76° | 0.00
- 2: C1-N2-C4-C5 73°; N2-C4-C5-N6 59°; C4-C5-N6-H20 -44°; C4-C5-S7-C8 -63° | 1.33
- 3: C1-N2-C4-C5 -161°; N2-C4-C5-N6 58°; C4-C5-N6-H20 64°; C4-C5-S7-C8 173° | 3.95
- 4: C1-N2-C4-C5 171°; N2-C4-C5-N6 98°; C4-C5-N6-H20 177°; C4-C5-S7-C8 69° | 9.70

### CN(C)C[C@@H](N)[SiH3]

- 1: C1-N2-C4-C5 -163°; N2-C4-C5-N6 60°; C4-C5-N6-H17 -50° | 0.00
- 2: C1-N2-C4-C5 -72°; N2-C4-C5-N6 -166°; C4-C5-N6-H17 178° | 3.24
- 3: C1-N2-C4-C5 -72°; N2-C4-C5-N6 -168°; C4-C5-N6-H17 -174° | 4.21
- 4: C1-N2-C4-C5 -69°; N2-C4-C5-N6 -170°; C4-C5-N6-H17 60° | 5.76
- 5: C1-N2-C4-C5 -161°; N2-C4-C5-N6 -86°; C4-C5-N6-H17 178° | 6.24

### CN(C)CCN

- 1: C1-N2-C4-C5 165°; N2-C4-C5-N6 -61°; C4-C5-N6-H17 171° | 0.00
- 2: C1-N2-C4-C5 167°; N2-C4-C5-N6 -57°; C4-C5-N6-H17 45° | 1.27
- 3: C1-N2-C4-C5 67°; N2-C4-C5-N6 174°; C4-C5-N6-H17 60° | 6.75
- 4: C1-N2-C4-C5 -170°; N2-C4-C5-N6 173°; C4-C5-N6-H17 -69° | 7.01
- 5: C1-N2-C4-C5 67°; N2-C4-C5-N6 -87°; C4-C5-N6-H17 -65° | 11.31